## Geometry and vibrations (calculated, isolated molecules, Å, at the energy minimum)

### C#CC/C=C\N(C)CB(O)O, C7H12BNO2

23
C#CC/C=C\N(C)CB(O)O
H -0.86 1.37 1.43
O 3.60 1.62 1.46
C -2.61 -1.87 -0.56
H -1.33 -2.28 -2.15
C 1.47 1.44 0.08
H 0.24 0.11 2.00
H 1.12 2.39 0.50
H 4.30 1.12 1.89
C -0.44 0.72 -1.20
H -0.52 -1.86 -0.65
H -1.86 0.12 -2.59
H -1.20 -0.34 1.09
H -0.38 1.71 -1.63
H 2.01 -0.94 0.59
N 0.37 0.47 -0.06
O 2.76 -0.54 1.04
C -1.25 -0.19 -1.75
C -3.63 -2.07 0.05
H -4.54 -2.25 0.58
C -1.37 -1.61 -1.29
C -0.41 0.40 1.18
B 2.66 0.81 0.91
H 1.86 1.66 -0.91

Harmonic vibrations (cm^-1): 37, 47, 69, 80, 135, 156, 201, 229, 278, 320, 337, 350, 389, 436, 463, 502, 575, 604, 645, 647, 667, 708, 762, 807, 871, 899, 924, 959, 973, 1026, 1038, 1065, 1083, 1146, 1155, 1223, 1248, 1262, 1276, 1323, 1339, 1406, 1428, 1459, 1468, 1476, 1479, 1504, 1519, 1707, 2173, 2977, 2982, 3044, 3058, 3083, 3090, 3124, 3145, 3194, 3464, 3764, 3855
Zero-point energy: 118.2 kcal/mol
Entropy at 298.15 K (vibrations below 60 cm^-1 counted as 60): 464.0 J/(mol K)
Rotational constants (GHz): 2.471, 0.474, 0.451

### C#CC/C=C/N(C)CC(N)=O, C8H12N2O

23
C#CC/C=C/N(C)CC(N)=O
H -0.22 -3.67 1.11
C 0.10 -1.56 1.04
H -1.75 0.58 1.66
H -0.24 -1.33 2.04
C 0.98 -3.29 -0.54
C 0.12 -0.63 0.08
H -0.99 2.17 1.48
C -0.51 2.78 -1.14
C 1.32 -3.53 -1.67
H 1.21 2.50 -0.08
C 0.57 -2.98 0.83
H 1.62 -3.76 -2.66
C -0.80 1.10 1.49
N -0.21 0.72 0.22
H 0.98 4.11 -0.75
H 0.46 -0.90 -0.91
H -0.55 0.78 -1.83
C -0.86 1.31 -0.93
O -1.23 3.51 -1.79
H -1.95 1.25 -0.87
H 1.41 -3.20 1.50
H -0.12 0.87 2.30
N 0.67 3.17 -0.60

Harmonic vibrations (cm^-1): 44, 49, 65, 92, 140, 197, 216, 237, 270, 286, 324, 332, 372, 397, 421, 533, 552, 585, 644, 656, 685, 705, 784, 881, 886, 921, 956, 982, 998, 1060, 1092, 1102, 1153, 1221, 1236, 1240, 1330, 1335, 1354, 1371, 1386, 1405, 1460, 1478, 1483, 1502, 1520, 1597, 1721, 1774, 2177, 2989, 3025, 3029, 3058, 3091, 3097, 3135, 3177, 3190, 3462, 3597, 3743
Zero-point energy: 119.8 kcal/mol
Entropy at 298.15 K (vibrations below 60 cm^-1 counted as 60): 462.8 J/(mol K)
Rotational constants (GHz): 2.209, 0.472, 0.421

### C#CC/C=C/N(C)CCC=C, C10H15N

26
C#CC/C=C/N(C)CCC=C
H -0.78 1.10 -1.38
H 2.34 -1.06 -0.46
H 2.21 -0.62 -2.18
N 0.39 -0.59 -1.19
C -1.08 -2.88 1.50
H 0.04 5.01 0.10
C -0.12 -2.26 0.51
H 0.82 -2.79 0.38
C 0.28 0.85 -1.33
C -3.27 -1.44 1.95
H 0.72 1.13 -2.29
C 0.81 3.12 -0.44
H -4.15 -0.87 2.14
C -2.28 -2.09 1.75
H -1.38 -3.87 1.15
H 0.47 1.38 0.74
H -1.34 -0.65 -0.05
C -0.40 -1.16 -0.20
C 1.72 -1.14 -1.37
H -0.57 -3.04 2.45
C 0.93 1.65 -0.21
H 1.31 3.51 -1.32
H 1.99 1.38 -0.14
H 1.64 -2.20 -1.63
H -0.41 3.60 1.21
C 0.11 3.95 0.33

Harmonic vibrations (cm^-1): 33, 46, 69, 86, 110, 145, 189, 212, 238, 270, 296, 326, 336, 411, 438, 475, 546, 632, 638, 649, 672, 772, 788, 879, 912, 938, 952, 954, 983, 1002, 1024, 1045, 1060, 1099, 1146, 1157, 1229, 1238, 1241, 1295, 1311, 1329, 1333, 1346, 1386, 1397, 1413, 1458, 1458, 1484, 1487, 1493, 1502, 1525, 1694, 1717, 2176, 2976, 3023, 3028, 3038, 3053, 3074, 3076, 3096, 3125, 3136, 3145, 3168, 3187, 3234, 3464
Zero-point energy: 141.3 kcal/mol
Entropy at 298.15 K (vibrations below 60 cm^-1 counted as 60): 473.8 J/(mol K)
Rotational constants (GHz): 1.389, 0.561, 0.427

### C#CC/C=C\N(C)CCC=C, C10H15N

26
C#CC/C=C\N(C)CCC=C
H -0.38 -0.72 -1.43
H -2.59 -2.02 1.37
C 0.37 0.32 1.07
H -3.50 -1.44 -0.13
H 2.27 1.85 -0.98
C 0.44 2.67 0.48
C -2.76 -1.24 0.63
H 2.47 -0.04 -2.39
H 1.63 -4.25 -0.29
C -1.03 0.23 1.68
C 1.59 0.03 -1.76
H -2.27 0.65 -0.10
H -1.28 1.17 2.18
H 0.35 -1.24 -2.94
C 1.32 -3.35 -0.75
H -0.49 2.86 1.03
H 1.09 0.56 1.86
H 0.64 -0.65 0.67
H 1.28 2.88 1.15
C -2.08 -0.10 0.66
C 0.55 -1.05 -1.88
H -1.01 -0.54 2.45
C 0.97 -2.32 -1.27
N 0.46 1.30 -0.01
H 0.47 3.36 -0.36
C 1.50 1.08 -0.94

Harmonic vibrations (cm^-1): 34, 43, 61, 67, 118, 145, 178, 203, 254, 272, 326, 343, 392, 410, 438, 477, 570, 640, 642, 651, 692, 746, 801, 837, 916, 928, 936, 952, 970, 1002, 1021, 1038, 1069, 1088, 1129, 1152, 1199, 1212, 1265, 1278, 1287, 1318, 1324, 1345, 1371, 1405, 1435, 1458, 1467, 1483, 1490, 1508, 1513, 1515, 1692, 1705, 2170, 2950, 2961, 3036, 3043, 3080, 3091, 3093, 3117, 3126, 3137, 3141, 3161, 3192, 3233, 3464
Zero-point energy: 141.3 kcal/mol
Entropy at 298.15 K (vibrations below 60 cm^-1 counted as 60): 471.9 J/(mol K)
Rotational constants (GHz): 1.124, 0.923, 0.598

### C#CC/C=C\N(C)CF, C7H10FN

19
C#CC/C=C\N(C)CF
H 4.37 -0.31 -0.81
C -0.50 -0.21 -1.35
N -1.08 -0.69 -0.17
C 2.53 0.67 0.06
C 0.51 0.33 1.46
C -0.52 -0.44 1.09
H -2.78 -1.39 -1.14
H -3.09 -0.00 -0.08
H 0.73 1.71 -0.18
H -2.78 -1.60 0.61
H 0.58 -0.26 -1.29
C 1.32 1.29 0.63
H -0.87 -0.78 -2.20
C 3.51 0.15 -0.41
H 0.80 0.24 2.50
C -2.51 -0.92 -0.20
F -0.84 1.13 -1.63
H 1.63 2.12 1.26
H -1.01 -1.03 1.86

Harmonic vibrations (cm^-1): 51, 62, 140, 149, 161, 190, 253, 296, 350, 429, 448, 520, 593, 644, 646, 670, 752, 870, 913, 921, 963, 972, 1029, 1086, 1110, 1154, 1238, 1251, 1297, 1334, 1345, 1417, 1427, 1450, 1476, 1495, 1499, 1532, 1533, 1715, 2171, 3025, 3059, 3088, 3097, 3110, 3132, 3161, 3164, 3189, 3463
Zero-point energy: 98.7 kcal/mol
Entropy at 298.15 K (vibrations below 60 cm^-1 counted as 60): 411.7 J/(mol K)
Rotational constants (GHz): 2.612, 1.034, 0.885